**Computed bond strengths (isolated molecules, 298.15 K, some bonds left out, machine-learned potential, ±1.9 kJ/mol)**

COCC(=O)C=C(O)F

bond: radicals formed, bond dissociation enthalpy (kJ/mol)
C-O: COCC(=O)C=[C]F + [OH] (hydroxyl radical), 547
C-H: COCC(=O)[C]=C(O)F + [H] (hydrogen atom), 506
C-C: COC[C]=O + [CH]=C(O)F, 482
C-H: [CH2]OCC(=O)C=C(O)F + [H] (hydrogen atom), 406
O-H: COCC(=O)C=C([O])F + [H] (hydrogen atom), 373
C-C: [CH2]OC + O=[C]C=C(O)F, 360
C-O: [CH3] (methyl radical) + [O]CC(=O)C=C(O)F, 353
C-H: CO[CH]C(=O)C=C(O)F + [H] (hydrogen atom), 353

BrC1CCCCNC1

C-H: BrC1C[CH]CCNC1 + [H] (hydrogen atom), 405
C-H: BrC1CC[CH]CNC1 + [H] (hydrogen atom), 405
N-H: BrC1CCCC[N]C1 + [H] (hydrogen atom), 401
C-H: Br[C]1CCCCNC1 + [H] (hydrogen atom), 401
C-H: BrC1[CH]CCCNC1 + [H] (hydrogen atom), 394
C-H: BrC1CCC[CH]NC1 + [H] (hydrogen atom), 378
C-Br: [Br] (bromine atom) + [CH]1CCCCNC1, 295

OCC1C=CC1

C-H: OCC1C=[C]C1 + [H] (hydrogen atom), 466
C-H: OCC1[C]=CC1 + [H] (hydrogen atom), 464
O-H: [O]CC1C=CC1 + [H] (hydrogen atom), 442
C-H: O[CH]C1C=CC1 + [H] (hydrogen atom), 399
C-O: [OH] (hydroxyl radical) + [CH2]C1C=CC1, 394
C-H: OCC1[CH]C=C1 + [H] (hydrogen atom), 382
C-H: OC[C]1C=CC1 + [H] (hydrogen atom), 378
C-C: [CH2]O + [CH]1C=CC1, 328

CN(C)C(=O)CP(C)C

C-H: [CH2]P(C)CC(=O)N(C)C + [H] (hydrogen atom), 410
C-H: [CH2]N(C)C(=O)CP(C)C + [H] (hydrogen atom), 388
C-H: CN(C)C(=O)[CH]P(C)C + [H] (hydrogen atom), 384
C-N: C[N]C + CP(C)C[C]=O, 377
C-N: [CH3] (methyl radical) + C[N]C(=O)CP(C)C, 368
C-C: CN(C)[C]=O + [CH2]P(C)C, 340
C-P: C[P]CC(=O)N(C)C + [CH3] (methyl radical), 310
C-P: [CH2]C(=O)N(C)C + C[P]C, 299

Oc1cc(Cl)n[nH]1

C-H: Oc1[c]c(Cl)n[nH]1 + [H] (hydrogen atom), 512
C-O: [OH] (hydroxyl radical) + Clc1c[c][nH]n1, 485
C-Cl: Oc1c[c]n[nH]1 + [Cl] (chlorine atom), 416
N-H: OC1=CC(Cl)=N[N]1 + [H] (hydrogen atom), 393
O-H: [O]c1cc(Cl)n[nH]1 + [H] (hydrogen atom), 324

c1onc2c1CCCS2

C-H: [c]1onc2c1CCCS2 + [H] (hydrogen atom), 493
C-H: [CH]1CSc2nocc2C1 + [H] (hydrogen atom), 414
C-H: [CH]1CCc2conc2S1 + [H] (hydrogen atom), 389
C-H: [CH]1CCSc2nocc21 + [H] (hydrogen atom), 369

CCNC(=O)CF

N-H: CC[N]C(=O)CF + [H] (hydrogen atom), 465
C-F: [CH2]C(=O)NCC + [F] (fluorine atom), 456
C-H: [CH2]CNC(=O)CF + [H] (hydrogen atom), 428
C-N: CC[NH] + O=[C]CF, 420
C-N: [CH2]C (ethyl radical) + [NH]C(=O)CF, 419
C-H: CCNC(=O)[CH]F + [H] (hydrogen atom), 400
C-H: C[CH]NC(=O)CF + [H] (hydrogen atom), 389
C-C: CCN[C]=O + [CH2]F, 374
C-C: [CH3] (methyl radical) + [CH2]NC(=O)CF, 351

CC1C(Cl)N1C#N

C-N: CC1[N]C1Cl + [C]#N, 446
C-H: C[C]1C(Cl)N1C#N + [H] (hydrogen atom), 434
C-H: CC1[C](Cl)N1C#N + [H] (hydrogen atom), 434
C-H: [CH2]C1C(Cl)N1C#N + [H] (hydrogen atom), 417
C-C: [CH3] (methyl radical) + N#CN1[CH]C1Cl, 417
C-Cl: CC1[CH]N1C#N + [Cl] (chlorine atom), 372